Computed reaction energies (isolated molecules, 298.15 K, ±0.8 kcal/mol)

reaction: type | reaction enthalpy (kcal/mol) | Gibbs energy of reaction (kcal/mol)
Oc1cnc(C(F)(F)F)cn1 + chlorine (ClCl) -> Oc1ncc(C(F)(F)F)nc1Cl + hydrogen chloride (Cl): chlorination of the aromatic ring | -27.8 | -27.2
Oc1cnc(C(F)(F)F)cn1 + chlorine (ClCl) -> Oc1cnc(C(F)(F)F)c(Cl)n1 + hydrogen chloride (Cl): chlorination of the aromatic ring | -25.9 | -25.2
Oc1cnc(C(F)(F)F)cn1 + nitric acid (O[N+](=O)[O-]) -> O=[N+]([O-])c1nc(C(F)(F)F)cnc1O + water (O): nitration of the aromatic ring with nitric acid | -24.1 | -22.3
Oc1cnc(C(F)(F)F)cn1 + nitric acid (O[N+](=O)[O-]) -> O=[N+]([O-])c1nc(O)cnc1C(F)(F)F + water (O): nitration of the aromatic ring with nitric acid | -19.0 | -17.6